Geometry (calculated, gas phase, Å, at the energy minimum)

21
C8H9F3O
H 3.319 0.629 -2.182
F 4.083 -1.309 -0.457
H 0.817 1.857 0.749
C -0.110 1.546 0.272
H -0.983 1.055 2.190
C -2.247 0.239 0.711
H -3.999 -0.899 1.162
C -0.862 0.601 1.202
H -0.622 0.738 -1.738
C 3.028 -1.346 -1.286
H -2.471 -1.800 1.267
C 1.390 0.470 -1.371
C 2.586 0.029 -1.661
H -2.892 -0.673 2.544
F 2.071 -2.047 -0.678
H -0.294 -0.320 1.361
C 0.199 0.893 -1.048
F 3.415 -2.043 -2.363
H -0.719 2.432 0.095
O -2.749 0.795 -0.242
C -2.960 -0.846 1.471
SMILES: CC(=O)CCC=C=CC(F)(F)F